A relaxed molecule: calculated positions (Å); atoms in the order of the SMILES, hydrogens last

## C=C[C@@H](S/C=C/[SiH3])C(C)(C)C

atom  x (Å)   y (Å)   z (Å)
C1    -0.464  0.783   2.391
C2    -0.869  0.037   1.364
C3    -0.434  0.267   -0.046
S4    0.562   -1.172  -0.602
C5    1.960   -0.986  0.426
C6    3.100   -1.679  0.277
Si7   4.520   -1.439  1.432
C8    -1.591  0.522   -1.043
C9    -1.019  0.881   -2.413
C10   -2.401  1.712   -0.526
C11   -2.509  -0.692  -1.175
H12   0.197   1.627   2.247
H13   -0.787  0.572   3.401
H14   -1.522  -0.811  1.536
H15   0.227   1.137   -0.082
H16   1.836   -0.275  1.236
H17   3.172   -2.383  -0.547
H18   4.840   -2.678  2.172
H19   4.158   -0.380  2.397
H20   5.738   -1.034  0.700
H21   -1.830  1.143   -3.094
H22   -0.463  0.053   -2.849
H23   -0.347  1.738   -2.341
H24   -2.869  1.494   0.432
H25   -1.766  2.591   -0.400
H26   -3.185  1.962   -1.243
H27   -1.974  -1.564  -1.550
H28   -3.313  -0.465  -1.877
H29   -2.967  -0.959  -0.222